Reaction enthalpies from bond strengths, computed (isolated molecules, 298.15 K, bond dissociation enthalpies in kcal/mol, ±0.5 kcal/mol):

CN(C)CC(=O)NCCN + chloromethane (CCl) -> CNCCN + CN(C)CC(=O)Cl; broken N-C in CN(C)CC(=O)NCCN 97.9, C-Cl in chloromethane (CCl) 83.6; formed N-C in CNCCN 80.9, C-Cl in CN(C)CC(=O)Cl 83.4; ΔH 181.5 - 164.3 = 17.2 kcal/mol